Computed bond lengths and angles (isolated molecules, atoms numbered as in the SMILES, hydrogens last)

OCO/N=C\[C@H](OC(F)(F)F)Sc1noc(NN(CO)CF)c1Cl

| bond | length (Å) |
| --- | --- |
| O1-C2 | 1.384 |
| C2-O3 | 1.422 |
| O3-N4 | 1.384 |
| N4=C5 | 1.276 |
| C5-C6 | 1.502 |
| C6-O7 | 1.428 |
| O7-C8 | 1.347 |
| C8-F9 | 1.339 |
| C8-F10 | 1.317 |
| C8-F11 | 1.331 |
| C6-S12 | 1.831 |
| S12-C13 | 1.739 |
| C13:N14 | 1.310 |
| N14:O15 | 1.413 |
| O15:C16 | 1.337 |
| C16-N17 | 1.376 |
| N17-N18 | 1.411 |
| N18-C19 | 1.449 |
| C19-O20 | 1.409 |
| N18-C21 | 1.409 |
| C21-F22 | 1.412 |
| C16:C23 | 1.361 |
| C23-Cl24 | 1.702 |
| C23:C13 | 1.421 |

| angle | value (degrees) |
| --- | --- |
| O1-C2-O3 | 112.5 |
| C2-O3-N4 | 107.5 |
| O3-N4-C5 | 112.6 |
| N4-C5-C6 | 124.5 |
| C5-C6-O7 | 115.2 |
| C5-C6-S12 | 110.9 |
| O7-C6-S12 | 108.4 |
| C6-O7-C8 | 118.7 |
| O7-C8-F9 | 112.3 |
| O7-C8-F10 | 107.9 |
| O7-C8-F11 | 112.7 |
| F9-C8-F10 | 108.7 |
| F9-C8-F11 | 106.9 |
| F10-C8-F11 | 108.3 |

CP(C)C[C@](C#N)(c1cc(NC(F)F)c2[nH]nnc2c1)[C@H](F)C=O

| bond | length (Å) |
| --- | --- |
| C1-P2 | 1.834 |
| P2-C3 | 1.834 |
| P2-C4 | 1.862 |
| C4-C5 | 1.542 |
| C5-C6 | 1.474 |
| C6#N7 | 1.157 |
| C5-C8 | 1.531 |
| C8:C9 | 1.416 |
| C9:C10 | 1.380 |
| C10-N11 | 1.407 |
| N11-C12 | 1.397 |
| C12-F13 | 1.359 |
| C12-F14 | 1.370 |
| C10:C15 | 1.406 |
| C15:N16 | 1.357 |
| N16:N17 | 1.349 |
| N17:N18 | 1.290 |
| N18:C19 | 1.376 |
| C19:C20 | 1.400 |
| C5-C21 | 1.549 |
| C21-F22 | 1.382 |
| C21-C23 | 1.517 |
| C23=O24 | 1.205 |
| C20:C8 | 1.380 |
| C19:C15 | 1.397 |

| angle | value (degrees) |
| --- | --- |
| C1-P2-C3 | 99.5 |
| C1-P2-C4 | 100.4 |
| C3-P2-C4 | 97.0 |
| P2-C4-C5 | 115.0 |
| C4-C5-C6 | 108.5 |
| C4-C5-C8 | 113.0 |
| C4-C5-C21 | 109.7 |
| C6-C5-C8 | 109.3 |
| C6-C5-C21 | 106.7 |
| C8-C5-C21 | 109.5 |
| C5-C6-N7 | 179.1 |
| C5-C8-C9 | 118.7 |
| C5-C8-C20 | 120.7 |
| C9-C8-C20 | 120.5 |

CN[C@]12CCO[C@H]1C[C@H](F)[C@H]2N(C)CCO

| bond | length (Å) |
| --- | --- |
| C1-N2 | 1.458 |
| N2-C3 | 1.461 |
| C3-C4 | 1.529 |
| C4-C5 | 1.512 |
| C5-O6 | 1.426 |
| O6-C7 | 1.427 |
| C7-C8 | 1.516 |
| C8-C9 | 1.513 |
| C9-F10 | 1.392 |
| C9-C11 | 1.526 |
| C11-N12 | 1.460 |
| N12-C13 | 1.461 |
| N12-C14 | 1.464 |
| C14-C15 | 1.520 |
| C15-O16 | 1.414 |
| C7-C3 | 1.564 |
| C11-C3 | 1.566 |

| angle | value (degrees) |
| --- | --- |
| C1-N2-C3 | 116.8 |
| N2-C3-C4 | 109.5 |
| N2-C3-C7 | 116.0 |
| N2-C3-C11 | 111.0 |
| C4-C3-C7 | 101.8 |
| C4-C3-C11 | 113.8 |
| C7-C3-C11 | 104.5 |
| C3-C4-C5 | 103.2 |
| C4-C5-O6 | 105.1 |
| C5-O6-C7 | 109.7 |
| O6-C7-C8 | 110.8 |
| O6-C7-C3 | 107.2 |
| C8-C7-C3 | 106.0 |
| C7-C8-C9 | 103.0 |

O=C(O)c1n[nH]c(C(=O)O)n1

| bond | length (Å) |
| --- | --- |
| O1=C2 | 1.199 |
| C2-O3 | 1.340 |
| C2-C4 | 1.483 |
| C4:N5 | 1.328 |
| N5:N6 | 1.337 |
| N6:C7 | 1.341 |
| C7-C8 | 1.482 |
| C8=O9 | 1.199 |
| C8-O10 | 1.331 |
| C7:N11 | 1.316 |
| N11:C4 | 1.358 |

| angle | value (degrees) |
| --- | --- |
| O1-C2-O3 | 124.6 |
| O1-C2-C4 | 123.5 |
| O3-C2-C4 | 111.9 |
| C2-C4-N5 | 123.2 |
| C2-C4-N11 | 122.0 |
| N5-C4-N11 | 114.7 |
| C4-N5-N6 | 102.2 |
| N5-N6-C7 | 110.3 |
| N6-C7-C8 | 123.9 |
| N6-C7-N11 | 110.4 |
| C8-C7-N11 | 125.7 |
| C7-C8-O9 | 122.2 |
| C7-C8-O10 | 113.7 |
| O9-C8-O10 | 124.1 |